**Tautomeric equilibria (computed, gas phase, 298.15 K, ±0.7 kcal/mol)**

tautomer A,tautomer B,ΔH (A to B) (kcal/mol),ΔG (A to B) (kcal/mol)
CC(=O)Oc1nc2ccc(C(F)(F)F)cc2[nH]1,C=C(O)Oc1nc2cc(C(F)(F)F)ccc2[nH]1,22.2,22.8
CC(=O)Oc1nc2ccc(C(F)(F)F)cc2[nH]1,C=C(O)Oc1nc2ccc(C(F)(F)F)cc2[nH]1,21.5,22.3
CC(=O)Oc1nc2ccc(C(F)(F)F)cc2[nH]1,CC(=O)Oc1nc2cc(C(F)(F)F)ccc2[nH]1,0.0,0.1